Conformers, computed (isolated molecules, atoms numbered as in the SMILES, hydrogens last, from a machine-learned potential, ±0.4 kJ/mol):

O=S(=O)(N[C@H]1CC[C@@H]2CCCC[C@H]2C1)c1ccncc1

conformer	shape	relative energy (kJ/mol)
1	O1-S2-N4-C5 178°; S2-N4-C5-C6 97°; O1-S2-C15-C16 150°; N4 on C5 equatorial; C9 on C8 equatorial; C12 on C13 equatorial; C7 on C8 equatorial; C14 on C13 equatorial	0.00
2	O1-S2-N4-C5 25°; S2-N4-C5-C6 149°; O1-S2-C15-C16 -9°; N4 on C5 equatorial; C9 on C8 equatorial; C12 on C13 equatorial; C7 on C8 equatorial; C14 on C13 equatorial	1.79
3	O1-S2-N4-C5 -158°; S2-N4-C5-C6 87°; O1-S2-C15-C16 -33°; N4 on C5 equatorial; C9 on C8 equatorial; C12 on C13 equatorial; C7 on C8 equatorial; C14 on C13 equatorial	1.80
4	O1-S2-N4-C5 19°; S2-N4-C5-C6 73°; O1-S2-C15-C16 180°; N4 on C5 equatorial; C9 on C8 equatorial; C12 on C13 equatorial; C7 on C8 equatorial; C14 on C13 equatorial	2.59
5	O1-S2-N4-C5 153°; S2-N4-C5-C6 72°; O1-S2-C15-C16 -122°; N4 on C5 equatorial; C9 on C8 equatorial; C12 on C13 equatorial; C7 on C8 equatorial; C14 on C13 equatorial	2.60

O=S(=O)(N[C@H]1CC[C@@H]2CCCC[C@@H]2C1)c1ccncc1

conformer	shape	relative energy (kJ/mol)
1	O1-S2-N4-C5 51°; S2-N4-C5-C6 102°; O1-S2-C15-C16 -18°; N4 on C5 equatorial; C9 on C8 equatorial; C12 on C13 axial; C7 on C8 axial; C14 on C13 equatorial	0.00
2	O1-S2-N4-C5 -49°; S2-N4-C5-C6 98°; O1-S2-C15-C16 -165°; N4 on C5 equatorial; C9 on C8 equatorial; C12 on C13 axial; C7 on C8 axial; C14 on C13 equatorial	0.21
3	O1-S2-N4-C5 -27°; S2-N4-C5-C6 87°; O1-S2-C15-C16 -169°; N4 on C5 equatorial; C9 on C8 equatorial; C12 on C13 axial; C7 on C8 axial; C14 on C13 equatorial	2.42
4	O1-S2-N4-C5 162°; S2-N4-C5-C6 146°; O1-S2-C15-C16 41°; N4 on C5 equatorial; C9 on C8 equatorial; C12 on C13 axial; C7 on C8 axial; C14 on C13 equatorial	2.73
5	O1-S2-N4-C5 152°; S2-N4-C5-C6 72°; O1-S2-C15-C16 -124°; N4 on C5 equatorial; C9 on C8 equatorial; C12 on C13 axial; C7 on C8 axial; C14 on C13 equatorial	3.77

C#CC/C=C\C(=C)C=O

conformer	shape	relative energy (kJ/mol)
1	C2-C3-C4-C5 -98°; C4-C5-C6-C7 38°; C5-C6-C8-O9 -1°	0.00
2	C2-C3-C4-C5 -145°; C4-C5-C6-C7 -36°; C5-C6-C8-O9 2°	3.37
3	C2-C3-C4-C5 -99°; C4-C5-C6-C7 40°; C5-C6-C8-O9 176°	10.77